Isomers (calculated, gas phase, 298.15 K, ±1.2 kJ/mol)

C9H10N2O3S

| isomer | enthalpy above the lowest of these (kJ/mol) |
| --- | --- |
| C[S@](=O)[N@]1C[C@@H]1c1ccc([N+](=O)[O-])cc1 | 26 |
| C[S@](=O)[N@@]1C[C@H]1c1ccc([N+](=O)[O-])cc1 | 18 |
| C[S@](=O)[N@@]1C[C@@H]1c1ccc([N+](=O)[O-])cc1 | 1 |
| C[S@](=O)[N@]1C[C@H]1c1ccc([N+](=O)[O-])cc1 | 0 |

C13H20BN5O4S

| isomer | enthalpy above the lowest of these (kJ/mol) |
| --- | --- |
| C[C@]1(B(O)O)CCS[C@H]1C(=O)Cn1nnnc1CN[C@H]1C[C@@H]1C=O | 11 |
| C[C@]1(B(O)O)CCS[C@H]1C(=O)Cn1nnnc1CN[C@H]1C[C@H]1C=O | 10 |
| C[C@]1(B(O)O)CCS[C@@H]1C(=O)Cn1nnnc1CN[C@H]1C[C@H]1C=O | 6 |
| C[C@]1(B(O)O)CCS[C@H]1C(=O)Cn1nnnc1CN[C@@H]1C[C@H]1C=O | 0 |